# Geometry and vibrations, computed (gas phase, Å, at the energy minimum)

## C=C(C)CC=C=CC(C)C, C10H16

Harmonic vibrations (cm^-1): 30, 40, 62, 73, 120, 176, 188, 237, 261, 285, 351, 360, 382, 412, 465, 518, 548, 622, 723, 744, 812, 845, 893, 913, 914, 932, 962, 977, 992, 1016, 1056, 1074, 1102, 1134, 1158, 1204, 1216, 1292, 1308, 1333, 1340, 1366, 1404, 1414, 1420, 1450, 1455, 1478, 1489, 1492, 1497, 1502, 1508, 1515, 1705, 2021, 3014, 3030, 3030, 3034, 3036, 3084, 3092, 3108, 3110, 3113, 3118, 3128, 3129, 3138, 3140, 3229
Zero-point energy: 606 kJ/mol
Entropy at 298.15 K (vibrations below 60 cm^-1 counted as 60): 461.4 J/(mol K)
Rotational constants (GHz): 3.601, 0.472, 0.440

26
C=C(C)CC=C=CC(C)C C10H16
C 1.793 -1.638 3.499
C 1.812 -0.991 2.333
C 2.991 -1.032 1.408
C 0.630 -0.180 1.865
C -0.026 -0.791 0.650
C -0.120 -0.194 -0.511
C -0.216 0.430 -1.658
C -1.377 1.302 -2.074
C -2.403 1.471 -0.966
C -2.019 0.733 -3.339
H 2.639 -2.227 3.828
H 0.933 -1.590 4.154
H 3.782 -1.664 1.804
H 3.391 -0.027 1.257
H 2.699 -1.407 0.427
H 0.951 0.834 1.616
H -0.101 -0.112 2.673
H -0.426 -1.793 0.764
H 0.580 0.300 -2.385
H -0.966 2.286 -2.321
H -3.217 2.116 -1.297
H -1.955 1.910 -0.076
H -2.826 0.506 -0.686
H -1.286 0.617 -4.136
H -2.812 1.389 -3.698
H -2.451 -0.246 -3.132

## C=C(C)CC=C=CC(F)F, C8H10F2

Harmonic vibrations (cm^-1): 27, 39, 49, 94, 154, 175, 191, 265, 374, 391, 431, 444, 489, 531, 576, 613, 724, 758, 844, 892, 918, 920, 992, 1009, 1055, 1074, 1084, 1089, 1128, 1159, 1207, 1276, 1305, 1328, 1375, 1388, 1414, 1452, 1478, 1484, 1490, 1502, 1706, 2032, 3030, 3042, 3090, 3094, 3113, 3132, 3144, 3150, 3175, 3233
Zero-point energy: 419 kJ/mol
Entropy at 298.15 K (vibrations below 60 cm^-1 counted as 60): 439.4 J/(mol K)
Rotational constants (GHz): 2.891, 0.499, 0.464

20
C=C(C)CC=C=CC(F)F C8H10F2
C -1.905 2.471 0.839
C -1.376 1.287 0.525
C -1.850 0.475 -0.642
C -0.255 0.690 1.339
C 1.024 0.598 0.543
C 1.607 -0.527 0.227
C 2.159 -1.668 -0.098
C 1.784 -2.375 -1.353
F 1.269 -3.602 -1.066
F 2.887 -2.596 -2.118
H -2.708 2.899 0.255
H -1.552 3.034 1.692
H -2.224 -0.494 -0.305
H -2.644 0.984 -1.182
H -1.031 0.277 -1.335
H -0.080 1.306 2.222
H -0.533 -0.310 1.676
H 1.466 1.529 0.204
H 2.905 -2.146 0.526
H 1.056 -1.829 -1.950

## C=C(C)CC=C=CC=O, C8H10O

Harmonic vibrations (cm^-1): 30, 44, 97, 141, 169, 181, 208, 302, 381, 416, 456, 492, 561, 593, 724, 744, 846, 900, 919, 921, 992, 1007, 1011, 1055, 1073, 1104, 1136, 1203, 1264, 1303, 1329, 1389, 1415, 1448, 1452, 1479, 1490, 1502, 1707, 1748, 2005, 2943, 3031, 3044, 3092, 3096, 3132, 3143, 3150, 3179, 3232
Zero-point energy: 408 kJ/mol
Entropy at 298.15 K (vibrations below 60 cm^-1 counted as 60): 417.6 J/(mol K)
Rotational constants (GHz): 3.967, 0.650, 0.578

19
C=C(C)CC=C=CC=O C8H10O
C -0.355 -2.745 -1.228
C -0.520 -1.578 -0.604
C -0.935 -1.480 0.832
C -0.289 -0.271 -1.320
C 0.924 0.448 -0.780
C 0.884 1.613 -0.194
C 0.817 2.767 0.433
C 0.616 2.808 1.891
O 0.552 3.834 2.528
H -0.514 -3.683 -0.715
H -0.062 -2.788 -2.269
H -1.053 -2.465 1.277
H -1.882 -0.944 0.920
H -0.199 -0.922 1.413
H -0.143 -0.458 -2.384
H -1.160 0.376 -1.207
H 1.884 -0.048 -0.885
H 0.912 3.712 -0.086
H 0.525 1.822 2.378

## C=C(C)CC=C=COC(C)=O, C9H12O2

Harmonic vibrations (cm^-1): 21, 29, 42, 64, 86, 122, 147, 183, 214, 277, 324, 368, 404, 423, 502, 558, 570, 600, 641, 723, 772, 845, 890, 916, 917, 950, 988, 992, 1018, 1057, 1071, 1073, 1092, 1174, 1207, 1262, 1298, 1313, 1338, 1410, 1416, 1451, 1458, 1479, 1480, 1487, 1489, 1502, 1706, 1814, 2039, 3030, 3041, 3067, 3092, 3093, 3131, 3135, 3142, 3142, 3185, 3227, 3231
Zero-point energy: 495 kJ/mol
Entropy at 298.15 K (vibrations below 60 cm^-1 counted as 60): 477.0 J/(mol K)
Rotational constants (GHz): 2.803, 0.389, 0.351

23
C=C(C)CC=C=COC(C)=O C9H12O2
C -1.387 0.799 3.745
C -1.126 0.312 2.531
C -2.022 0.553 1.354
C 0.109 -0.513 2.267
C 1.073 0.211 1.361
C 1.374 -0.173 0.148
C 1.686 -0.591 -1.049
O 0.928 -0.177 -2.141
C 1.335 -0.620 -3.359
C 0.427 -0.093 -4.427
O 2.287 -1.332 -3.528
H -2.270 1.395 3.933
H -0.727 0.608 4.580
H -2.390 -0.394 0.955
H -2.875 1.169 1.628
H -1.478 1.045 0.547
H -0.169 -1.460 1.801
H 0.605 -0.734 3.214
H 1.511 1.126 1.750
H 2.509 -1.248 -1.281
H 0.778 -0.429 -5.395
H 0.408 0.993 -4.386
H -0.586 -0.449 -4.249

## C=C(C)CC=C=C[SiH3], C7H12Si

Harmonic vibrations (cm^-1): 35, 48, 94, 102, 150, 182, 202, 268, 378, 416, 441, 504, 564, 609, 633, 724, 740, 782, 842, 883, 912, 915, 945, 958, 975, 991, 1007, 1056, 1074, 1118, 1201, 1236, 1303, 1326, 1410, 1414, 1451, 1479, 1489, 1502, 1706, 2000, 2247, 2250, 2266, 3029, 3037, 3088, 3091, 3125, 3129, 3141, 3151, 3230
Zero-point energy: 424 kJ/mol
Entropy at 298.15 K (vibrations below 60 cm^-1 counted as 60): 425.8 J/(mol K)
Rotational constants (GHz): 3.533, 0.721, 0.625

20
C=C(C)CC=C=C[SiH3] C7H12Si
C -0.611 2.272 2.215
C -0.448 1.552 1.103
C 0.635 1.840 0.108
C -1.352 0.389 0.782
C -0.610 -0.925 0.835
C -0.409 -1.692 -0.206
C -0.173 -2.420 -1.270
Si 1.353 -2.142 -2.290
H -1.406 2.050 2.914
H 0.043 3.101 2.448
H 1.270 0.965 -0.038
H 0.203 2.083 -0.865
H 1.256 2.674 0.428
H -1.773 0.514 -0.218
H -2.179 0.366 1.492
H -0.211 -1.233 1.795
H -0.884 -3.196 -1.536
H 2.127 -1.040 -1.691
H 2.177 -3.366 -2.329
H 0.991 -1.795 -3.679